**Torsional energies (computed, isolated molecules, the rest relaxed at each angle, atoms numbered as in the SMILES, hydrogens last, machine-learned potential, ±0.1 kcal/mol)**

O=C(Br)C(=O)C(F)F

O1-C2-C4-O5 angle (degrees): energy (kcal/mol)
-150: 0.0
-120: 0.9
-90: 2.1
-60: 1.4
-30: 2.0
0: 3.3
30: 2.0
60: 1.4
90: 2.1
120: 0.9
150: 0.0
180: 0.2

CO[C@@H]1CC[C@@H](c2ccccc2)C1=O

C1-O2-C3-C4 angle (degrees): energy (kcal/mol)
-150: 0.6
-120: 2.2
-90: 2.0
-60: 1.9
-30: 4.3
0: 6.1
30: 3.9
60: 1.8
90: 2.5
120: 4.6
150: 3.5
180: 0.9

N#CCC1CCCCC1

C2-C3-C4-C5 angle (degrees): energy (kcal/mol)
-150: 1.4
-120: 3.4
-90: 1.7
-60: 0.0
-30: 1.9
0: 4.1
30: 1.9
60: 0.0
90: 1.7
120: 3.4
150: 1.4
180: 0.0

NC1C=CC=CC=C1

H9-N1-C2-C3 angle (degrees): energy (kcal/mol)
-150: 0.9
-120: 2.0
-90: 0.9
-60: 0.0
-30: 1.6
0: 3.3
30: 1.6
60: 0.0
90: 0.9
120: 2.0
150: 0.9
180: 0.0

CCS

C1-C2-S3-H9 angle (degrees): energy (kcal/mol)
-150: 1.0
-120: 1.5
-90: 0.6
-60: 0.0
-30: 0.7
0: 1.4
30: 0.7
60: 0.0
90: 0.6
120: 1.5
150: 1.0
180: 0.5

CO/C(C)=N/CC#N

C3-N5-C6-C7 angle (degrees): energy (kcal/mol)
-150: 1.1
-120: 0.9
-90: 0.3
-60: 0.0
-30: 1.8
0: 2.8
30: 1.8
60: 0.0
90: 0.3
120: 0.9
150: 1.1
180: 1.0